# Computed bonds broken and formed (isolated molecules, 298.15 K, bond dissociation enthalpies in kcal/mol, ±0.5 kcal/mol)

CN(C)c1cc(N)cc([N+](=O)[O-])c1 + chloromethane, CCl -> methane, C + CN(CCl)c1cc(N)cc([N+](=O)[O-])c1: ΔH -8.7 kcal/mol
  broken: H-C in CN(C)c1cc(N)cc([N+](=O)[O-])c1 90.3, C-Cl in chloromethane, CCl 83.6
  formed: H-C in methane, C 104.7, C-Cl in CN(CCl)c1cc(N)cc([N+](=O)[O-])c1 77.9

CC(=O)Oc1ccc2ccc(Br)cc2n1 + hydrogen bromide, Br -> CC(=O)OBr + Brc1ccc2cccnc2c1: ΔH 36.3 kcal/mol
  broken: O-C in CC(=O)Oc1ccc2ccc(Br)cc2n1 98.0, Br-H in hydrogen bromide, Br 87.2
  formed: O-Br in CC(=O)OBr 42.5, C-H in Brc1ccc2cccnc2c1 106.4

C#CCNc1cccc(C)c1 + hydrogen fluoride, F -> Cc1cccc(NCF)c1 + acetylene, C#C: ΔH 7.9 kcal/mol
  broken: C-C in C#CCNc1cccc(C)c1 114.1, F-H in hydrogen fluoride, F 136.3
  formed: C-F in Cc1cccc(NCF)c1 109.3, C-H in acetylene, C#C 133.2

COC(=O)C(C)=C[SiH3] + ammonia, N -> COC(N)=O + CC=C[SiH3]: ΔH -1.8 kcal/mol
  broken: C-C in COC(=O)C(C)=C[SiH3] 101.3, N-H in ammonia, N 107.2
  formed: C-N in COC(N)=O 104.2, C-H in CC=C[SiH3] 106.1

CCC1CCC(=O)C(S)C1 + bromine, BrBr -> bromoethane, CCBr + O=C1CCC(Br)CC1S: ΔH -8.2 kcal/mol
  broken: C-C in CCC1CCC(=O)C(S)C1 88.1, Br-Br in bromine, BrBr 46.0
  formed: C-Br in bromoethane, CCBr 70.9, C-Br in O=C1CCC(Br)CC1S 71.4